## Acidities, computed (isolated molecules, 298.15 K, from a machine-learned potential, ±2 kJ/mol)

### C=Cc1nccc(C(N)=O)n1

| ion formed | atom | deprotonation enthalpy (kJ/mol) |
| --- | --- | --- |
| C=Cc1nccc(C([NH-])=O)n1 | N | 1484.8 |

### C#Cc1cccc2ccc(C(C)C)cc12

| ion formed | atom | deprotonation enthalpy (kJ/mol) |
| --- | --- | --- |
| [C-]#Cc1cccc2ccc(C(C)C)cc12 | C | 1539.1 |

### ON=Cc1conn1

| ion formed | atom | deprotonation enthalpy (kJ/mol) |
| --- | --- | --- |
| [O-]N=Cc1conn1 | O | 1440.3 |